# Computed enthalpies of isomers (gas phase, 298.15 K)

## C13H23N3O3S (±1.3 kJ/mol)

| isomer | ΔH relative to the lowest isomer listed (kJ/mol) |
| --- | --- |
| CS[C@@H]1C[C@@H](C(=O)N[C@H]2O[C@H]3[C@H]2CC[C@@H]3NO)CCN1 | 138 |
| CS[C@@H]1C[C@@H](C(=O)N[C@@H]2O[C@H]3[C@H]2CC[C@@H]3NO)CCN1 | 128 |
| CS[C@@H]1C[C@@H](C(=O)N[C@@H]2O[C@H]3[C@@H]2CC[C@H]3NO)CCN1 | 4 |
| CS[C@@H]1C[C@@H](C(=O)N[C@@H]2O[C@@H]3[C@H]2CC[C@@H]3NO)CCN1 | 0 |

## C9H9NO3S (±3 kJ/mol)

| isomer | ΔH relative to the lowest isomer listed (kJ/mol) |
| --- | --- |
| O=C(C[C@@H]1CO1)O/N=C/c1cccs1 | 320 |
| O=C(C[N+](=O)[O-])SCc1ccccc1 | 308 |
| O=C(CS)Cc1ccc([N+](=O)[O-])cc1 | 306 |
| CSC(=O)Cc1ccc([N+](=O)[O-])cc1 | 278 |
| CC(=O)SCc1ccc([N+](=O)[O-])cc1 | 271 |
| O=C(COc1ccccc1)O/N=C\S | 235 |
| CC(=O)/C=N/OC(=O)Cc1cccs1 | 220 |
| O=C(O)CSC(=O)Cc1ccncc1 | 0 |

## C12H10N4O3 (±3 kJ/mol)

| isomer | ΔH relative to the lowest isomer listed (kJ/mol) |
| --- | --- |
| C=Cc1nc(Nc2ccccc2)c(O)nc1[N+](=O)[O-] | 349 |
| CC(=O)c1cnnc(OC(=O)c2cnncc2C)c1 | 259 |
| CNc1ccc2occ(OC(=O)n3ccnn3)c2c1 | 221 |
| O=C(Cc1ccnc(O)c1)c1cncnc1/C=N/O | 216 |
| O=C(OCNC(=O)c1ccncn1)c1cccnc1 | 5 |
| NC(=O)c1cnccc1OC(=O)c1cncc(N)c1 | 0 |

## C7H15O5P (±2 kJ/mol)

| isomer | ΔH relative to the lowest isomer listed (kJ/mol) |
| --- | --- |
| CCCOC(=O)CP(=O)(OC)OC | 131 |
| COP(=O)(OC)OCCCC(C)=O | 100 |
| COP(=O)(OC)O[C@@H](C)CC(C)=O | 87 |
| CC(C)(C)COC(=O)CP(=O)(O)O | 7 |
| CC(C)[C@@H]1CO[C@@H](OP(=O)(O)O)C1 | 0 |